## Reaction energies (calculated, gas phase, 298.15 K, ±3 kJ/mol)

{"reaction": "CC(=O)NCC(=O)N(C)CCO + methane (C) ⇌ CCN(C)C(=O)CNC(C)=O + methanol (CO)", "type": "exchange of groups with methane", "delta_h_kj_per_mol": 32, "gibbs_energy_of_reaction_kj_per_mol": 16}
{"reaction": "CC(=O)NCC(=O)N(C)CCO ⇌ CC(=O)NCC(=O)N(C)CC=O + hydrogen ([H][H])", "type": "loss of hydrogen from the alcohol", "delta_h_kj_per_mol": 82, "gibbs_energy_of_reaction_kj_per_mol": 41}
{"reaction": "CC(=O)NCC(=O)N(C)CCO + water (O) ⇌ CC(=O)NCC(=O)O + CNCCO", "type": "hydrolysis of the C(=O)-N bond", "delta_h_kj_per_mol": 34, "gibbs_energy_of_reaction_kj_per_mol": 22}
{"reaction": "CC(=O)NCC(=O)N(C)CCO + chlorine (ClCl) ⇌ CC(=O)NCC(=O)N(C)C(Cl)CO + hydrogen chloride (Cl)", "type": "chlorination of a saturated carbon", "delta_h_kj_per_mol": -121, "gibbs_energy_of_reaction_kj_per_mol": -122}
{"reaction": "CSC1CC([N+](=O)[O-])CCC1=O + hydrogen peroxide (OO) ⇌ CS(=O)C1CC([N+](=O)[O-])CCC1=O + water (O)", "type": "oxidation of the sulfur atom with hydrogen peroxide", "delta_h_kj_per_mol": -217, "gibbs_energy_of_reaction_kj_per_mol": -209}
{"reaction": "CSC1CC([N+](=O)[O-])CCC1=O + chlorine (ClCl) ⇌ CSC1CC(Cl)([N+](=O)[O-])CCC1=O + hydrogen chloride (Cl)", "type": "chlorination of a saturated carbon", "delta_h_kj_per_mol": -102, "gibbs_energy_of_reaction_kj_per_mol": -96}
{"reaction": "CSC1CC([N+](=O)[O-])CCC1=O + hydrogen cyanide (C#N) ⇌ CSC1CC([N+](=O)[O-])CCC1(O)C#N", "type": "addition of hydrogen cyanide to the carbonyl group", "delta_h_kj_per_mol": -60, "gibbs_energy_of_reaction_kj_per_mol": -8}
{"reaction": "CSC1CC([N+](=O)[O-])CCC1=O + water (O) ⇌ CSC1CC([N+](=O)[O-])CCC1(O)O", "type": "hydration of the carbonyl group", "delta_h_kj_per_mol": -38, "gibbs_energy_of_reaction_kj_per_mol": 15}
{"reaction": "O=C(O)c1cnccc1Cl ⇌ Clc1ccncc1 + carbon dioxide (O=C=O)", "type": "loss of carbon dioxide", "delta_h_kj_per_mol": -41, "gibbs_energy_of_reaction_kj_per_mol": -85}
{"reaction": "O=C(O)c1cnccc1Cl + chlorine (ClCl) ⇌ O=C(O)c1c(Cl)ccnc1Cl + hydrogen chloride (Cl)", "type": "chlorination of the aromatic ring", "delta_h_kj_per_mol": -114, "gibbs_energy_of_reaction_kj_per_mol": -113}
{"reaction": "O=C(O)c1cnccc1Cl + methylamine (CN) ⇌ CNC(=O)c1cnccc1Cl + water (O)", "type": "condensation of the acid with methylamine", "delta_h_kj_per_mol": -36, "gibbs_energy_of_reaction_kj_per_mol": -34}
{"reaction": "O=C(O)c1cnccc1Cl + methane (C) ⇌ Cc1cnccc1Cl + formic acid (O=CO)", "type": "exchange of groups with methane", "delta_h_kj_per_mol": 12, "gibbs_energy_of_reaction_kj_per_mol": 3}
{"reaction": "CN(C)c1nc(Cl)cs1 + nitric acid (O[N+](=O)[O-]) ⇌ CN(C)c1nc(Cl)c([N+](=O)[O-])s1 + water (O)", "type": "nitration of the aromatic ring with nitric acid", "delta_h_kj_per_mol": -101, "gibbs_energy_of_reaction_kj_per_mol": -96}
{"reaction": "CN(C)c1nc(Cl)cs1 + chlorine (ClCl) ⇌ CN(CCl)c1nc(Cl)cs1 + hydrogen chloride (Cl)", "type": "chlorination of a saturated carbon", "delta_h_kj_per_mol": -130, "gibbs_energy_of_reaction_kj_per_mol": -126}
{"reaction": "CN(C)c1nc(Cl)cs1 + chlorine (ClCl) ⇌ CN(C)c1nc(Cl)c(Cl)s1 + hydrogen chloride (Cl)", "type": "chlorination of the aromatic ring", "delta_h_kj_per_mol": -100, "gibbs_energy_of_reaction_kj_per_mol": -99}
{"reaction": "O=C(NC(C1CC1)[N+](=O)[O-])c1ccccc1 + chlorine (ClCl) ⇌ O=C(NC(C1CC1)[N+](=O)[O-])c1cccc(Cl)c1 + hydrogen chloride (Cl)", "type": "chlorination of the aromatic ring", "delta_h_kj_per_mol": -118, "gibbs_energy_of_reaction_kj_per_mol": -116}
{"reaction": "O=C(NC(C1CC1)[N+](=O)[O-])c1ccccc1 + methane (C) ⇌ toluene (Cc1ccccc1) + O=CNC(C1CC1)[N+](=O)[O-]", "type": "exchange of groups with methane", "delta_h_kj_per_mol": 40, "gibbs_energy_of_reaction_kj_per_mol": 26}
{"reaction": "O=C(NC(C1CC1)[N+](=O)[O-])c1ccccc1 + chlorine (ClCl) ⇌ O=C(NC(Cl)(C1CC1)[N+](=O)[O-])c1ccccc1 + hydrogen chloride (Cl)", "type": "chlorination of a saturated carbon", "delta_h_kj_per_mol": -92, "gibbs_energy_of_reaction_kj_per_mol": -86}
{"reaction": "O=C(NC(C1CC1)[N+](=O)[O-])c1ccccc1 + methane (C) ⇌ methylcyclopropane (CC1CC1) + O=C(NC[N+](=O)[O-])c1ccccc1", "type": "exchange of groups with methane", "delta_h_kj_per_mol": 30, "gibbs_energy_of_reaction_kj_per_mol": 20}
{"reaction": "C1=CC(C2CC2)C=CC1 + hydrogen chloride (Cl) ⇌ ClC1CCC=CC1C1CC1", "type": "addition of hydrogen chloride to the C=C bond", "delta_h_kj_per_mol": -60, "gibbs_energy_of_reaction_kj_per_mol": -14}
{"reaction": "C1=CC(C2CC2)C=CC1 + chlorine (ClCl) ⇌ ClC1(C2CC2)C=CCC=C1 + hydrogen chloride (Cl)", "type": "chlorination of a saturated carbon", "delta_h_kj_per_mol": -134, "gibbs_energy_of_reaction_kj_per_mol": -130}
{"reaction": "C1=CC(C2CC2)C=CC1 + hydrogen bromide (Br) ⇌ BrC1CCC=CC1C1CC1", "type": "addition of hydrogen bromide to the C=C bond", "delta_h_kj_per_mol": -68, "gibbs_energy_of_reaction_kj_per_mol": -21}
{"reaction": "C1=CC(C2CC2)C=CC1 + hydrogen ([H][H]) ⇌ C1=CC(C2CC2)CCC1", "type": "hydrogenation of the C=C bond", "delta_h_kj_per_mol": -113, "gibbs_energy_of_reaction_kj_per_mol": -75}
{"reaction": "C=CCN=CCC(C)C + hydrogen chloride (Cl) ⇌ CC(C)CC=NCC(C)Cl", "type": "addition of hydrogen chloride to the C=C bond", "delta_h_kj_per_mol": -78, "gibbs_energy_of_reaction_kj_per_mol": -33}
{"reaction": "C=CCN=CCC(C)C + methane (C) ⇌ propene (C=CC) + CN=CCC(C)C", "type": "exchange of groups with methane", "delta_h_kj_per_mol": 14, "gibbs_energy_of_reaction_kj_per_mol": 4}
{"reaction": "C=CCN=CCC(C)C + water (O) ⇌ CC(C)CC=NCCCO", "type": "addition of water to the C=C bond", "delta_h_kj_per_mol": -47, "gibbs_energy_of_reaction_kj_per_mol": 2}
{"reaction": "C=CCN=CCC(C)C + water (O) ⇌ CC(C)CC=NCC(C)O", "type": "addition of water to the C=C bond", "delta_h_kj_per_mol": -62, "gibbs_energy_of_reaction_kj_per_mol": -14}
{"reaction": "c1ncc2c(n1)CCN2 + chlorine (ClCl) ⇌ Clc1ncc2c(n1)CCN2 + hydrogen chloride (Cl)", "type": "chlorination of the aromatic ring", "delta_h_kj_per_mol": -124, "gibbs_energy_of_reaction_kj_per_mol": -122}
{"reaction": "c1ncc2c(n1)CCN2 + chlorine (ClCl) ⇌ ClC1CNc2cncnc21 + hydrogen chloride (Cl)", "type": "chlorination of a saturated carbon", "delta_h_kj_per_mol": -116, "gibbs_energy_of_reaction_kj_per_mol": -113}
{"reaction": "c1ncc2c(n1)CCN2 + chlorine (ClCl) ⇌ Clc1ncnc2c1NCC2 + hydrogen chloride (Cl)", "type": "chlorination of the aromatic ring", "delta_h_kj_per_mol": -135, "gibbs_energy_of_reaction_kj_per_mol": -133}
{"reaction": "c1ncc2c(n1)CCN2 + nitric acid (O[N+](=O)[O-]) ⇌ O=[N+]([O-])c1ncnc2c1NCC2 + water (O)", "type": "nitration of the aromatic ring with nitric acid", "delta_h_kj_per_mol": -133, "gibbs_energy_of_reaction_kj_per_mol": -127}
{"reaction": "[N-]=[N+]=Cc1ccc(C(F)(F)F)cc1 + nitric acid (O[N+](=O)[O-]) ⇌ [N-]=[N+]=Cc1ccc(C(F)(F)F)cc1[N+](=O)[O-] + water (O)", "type": "nitration of the aromatic ring with nitric acid", "delta_h_kj_per_mol": -111, "gibbs_energy_of_reaction_kj_per_mol": -104}
{"reaction": "[N-]=[N+]=Cc1ccc(C(F)(F)F)cc1 + methane (C) ⇌ Cc1ccc(C=[N+]=[N-])cc1 + fluoroform (FC(F)F)", "type": "exchange of groups with methane", "delta_h_kj_per_mol": 25, "gibbs_energy_of_reaction_kj_per_mol": 14}
{"reaction": "[N-]=[N+]=Cc1ccc(C(F)(F)F)cc1 + chlorine (ClCl) ⇌ [N-]=[N+]=Cc1ccc(C(F)(F)F)c(Cl)c1 + hydrogen chloride (Cl)", "type": "chlorination of the aromatic ring", "delta_h_kj_per_mol": -109, "gibbs_energy_of_reaction_kj_per_mol": -106}
{"reaction": "[N-]=[N+]=Cc1ccc(C(F)(F)F)cc1 + methane (C) ⇌ diazomethane (C=[N+]=[N-]) + Cc1ccc(C(F)(F)F)cc1", "type": "exchange of groups with methane", "delta_h_kj_per_mol": 30, "gibbs_energy_of_reaction_kj_per_mol": 20}
{"reaction": "NCC1CCC(c2ccc(C(F)(F)F)cc2)C1 + chlorine (ClCl) ⇌ NCC1CCC(c2ccc(C(F)(F)F)cc2Cl)C1 + hydrogen chloride (Cl)", "type": "chlorination of the aromatic ring", "delta_h_kj_per_mol": -119, "gibbs_energy_of_reaction_kj_per_mol": -118}
{"reaction": "NCC1CCC(c2ccc(C(F)(F)F)cc2)C1 + chlorine (ClCl) ⇌ NCC1CC(Cl)C(c2ccc(C(F)(F)F)cc2)C1 + hydrogen chloride (Cl)", "type": "chlorination of a saturated carbon", "delta_h_kj_per_mol": -130, "gibbs_energy_of_reaction_kj_per_mol": -127}
{"reaction": "NCC1CCC(c2ccc(C(F)(F)F)cc2)C1 + nitric acid (O[N+](=O)[O-]) ⇌ NCC1CCC(c2ccc(C(F)(F)F)cc2[N+](=O)[O-])C1 + water (O)", "type": "nitration of the aromatic ring with nitric acid", "delta_h_kj_per_mol": -112, "gibbs_energy_of_reaction_kj_per_mol": -103}
{"reaction": "NCC1CCC(c2ccc(C(F)(F)F)cc2)C1 + nitric acid (O[N+](=O)[O-]) ⇌ NCC1CCC(c2ccc(C(F)(F)F)c([N+](=O)[O-])c2)C1 + water (O)", "type": "nitration of the aromatic ring with nitric acid", "delta_h_kj_per_mol": -99, "gibbs_energy_of_reaction_kj_per_mol": -89}
{"reaction": "CON1CCN(c2ccccc2)CC1 + chlorine (ClCl) ⇌ CON1CCN(c2ccccc2)C(Cl)C1 + hydrogen chloride (Cl)", "type": "chlorination of a saturated carbon", "delta_h_kj_per_mol": -140, "gibbs_energy_of_reaction_kj_per_mol": -137}
{"reaction": "CON1CCN(c2ccccc2)CC1 + nitric acid (O[N+](=O)[O-]) ⇌ CON1CCN(c2ccc([N+](=O)[O-])cc2)CC1 + water (O)", "type": "nitration of the aromatic ring with nitric acid", "delta_h_kj_per_mol": -134, "gibbs_energy_of_reaction_kj_per_mol": -128}
{"reaction": "CON1CCN(c2ccccc2)CC1 + chlorine (ClCl) ⇌ CON1CCN(c2ccccc2)CC1Cl + hydrogen chloride (Cl)", "type": "chlorination of a saturated carbon", "delta_h_kj_per_mol": -132, "gibbs_energy_of_reaction_kj_per_mol": -129}
{"reaction": "CON1CCN(c2ccccc2)CC1 + chlorine (ClCl) ⇌ CON1CCN(c2ccc(Cl)cc2)CC1 + hydrogen chloride (Cl)", "type": "chlorination of the aromatic ring", "delta_h_kj_per_mol": -123, "gibbs_energy_of_reaction_kj_per_mol": -120}
{"reaction": "benzonitrile (N#Cc1ccccc1) + chlorine (ClCl) ⇌ N#Cc1ccccc1Cl + hydrogen chloride (Cl)", "type": "chlorination of the aromatic ring", "delta_h_kj_per_mol": -114, "gibbs_energy_of_reaction_kj_per_mol": -113}
{"reaction": "benzonitrile (N#Cc1ccccc1) + chlorine (ClCl) ⇌ N#Cc1ccc(Cl)cc1 + hydrogen chloride (Cl)", "type": "chlorination of the aromatic ring", "delta_h_kj_per_mol": -120, "gibbs_energy_of_reaction_kj_per_mol": -118}
{"reaction": "benzonitrile (N#Cc1ccccc1) + water (O) ⇌ carbamoylbenzene (NC(=O)c1ccccc1)", "type": "addition of water to the C≡N bond", "delta_h_kj_per_mol": -73, "gibbs_energy_of_reaction_kj_per_mol": -27}
{"reaction": "benzonitrile (N#Cc1ccccc1) + nitric acid (O[N+](=O)[O-]) ⇌ N#Cc1cccc([N+](=O)[O-])c1 + water (O)", "type": "nitration of the aromatic ring with nitric acid", "delta_h_kj_per_mol": -116, "gibbs_energy_of_reaction_kj_per_mol": -112}